## Calculated geometry (isolated molecules, Å, at the energy minimum)

38
C14H22N2
C -0.733 0.552 1.509
H -3.677 -1.075 1.585
H -1.748 -2.600 0.307
C 3.122 1.293 -3.578
C -2.701 -0.843 2.009
H -2.145 -0.176 0.035
H -0.222 1.094 -1.122
H 1.074 -0.491 2.039
H -3.240 1.211 2.421
H -0.993 1.726 3.345
C 1.399 0.214 0.037
H -0.062 0.592 -3.498
C 0.979 0.846 -3.403
C -0.085 -1.767 -0.757
C 1.312 -1.206 -0.520
H -0.986 1.478 0.983
N 2.816 1.486 -2.296
H 1.834 -1.865 0.179
N 1.504 1.213 -2.214
C 0.779 0.370 1.431
C -2.693 0.395 2.899
H 0.030 -2.762 -1.190
H 4.132 1.456 -3.912
H -2.389 -1.709 2.601
C 2.003 0.888 -4.325
H 1.946 0.663 -5.374
C 0.838 1.255 -0.928
H -0.697 0.007 3.601
H -0.613 -1.175 -1.511
H -3.139 0.222 3.877
C -1.640 -0.575 0.921
H 1.230 1.244 1.911
H 2.463 0.441 0.130
C -1.208 0.730 2.958
H -0.367 -2.271 1.324
H 0.958 2.256 -0.511
H 1.875 -1.244 -1.456
C -0.956 -1.870 0.494
SMILES: c1cnn(C[C@@H]2CCC[C@H]3CCC[C@H]3C2)c1

30
C10H17NO2
H 3.125 2.563 2.323
H 3.670 1.042 3.009
H 4.269 1.557 1.408
H -1.848 -1.810 0.277
C -1.641 1.095 -2.532
C -0.096 -0.086 1.529
H -0.588 -2.559 -0.708
O 2.291 0.515 0.244
H -0.035 -2.246 1.873
C 0.145 -1.524 1.078
C 1.023 0.628 2.262
H -2.471 -2.082 -1.993
H 0.682 1.612 2.596
H -0.990 -0.066 2.163
H -1.332 -1.477 -3.216
C -0.509 0.649 0.258
C 2.253 0.852 1.408
C 3.413 1.541 2.075
H -0.802 0.932 -3.226
N -1.883 -0.082 -1.703
H -3.021 -0.938 -3.215
H -1.420 1.952 -1.907
C -0.827 -1.695 -0.094
H 0.206 -0.378 -1.446
H -2.536 1.300 -3.118
C -0.733 -0.374 -0.862
O -0.649 1.846 0.197
H 1.170 -1.644 0.730
C -2.185 -1.208 -2.573
H 1.318 0.084 3.162
SMILES: CC(=O)C[C@@H]1CC[C@@H](N(C)C)C1=O

30
C10H17NO2
H 2.751 1.766 -0.562
H -2.552 0.125 -0.174
H 2.363 -0.885 -0.822
C 1.687 1.635 -0.352
C -0.370 -1.120 1.093
H -3.393 -1.431 -0.313
H 1.974 0.748 1.548
H 2.280 2.369 -3.060
C 0.947 1.472 -1.660
H 1.342 2.572 0.093
H 0.577 2.346 -3.573
O -0.760 1.297 1.191
H 0.160 -1.735 -0.899
H 1.147 3.495 -2.333
O 0.152 0.573 -1.830
C -2.532 -1.207 2.159
C 1.872 -0.918 0.150
C 1.247 2.486 -2.730
N -1.758 -1.501 0.962
H 0.774 -2.814 0.353
H -3.524 -1.645 2.052
H 2.585 -1.347 0.854
H -2.052 -1.666 3.023
H -0.047 -1.411 2.102
H -2.643 -0.133 2.347
C 0.591 -1.773 0.098
C -2.415 -0.960 -0.221
C 1.455 0.491 0.621
C -0.017 0.365 0.994
H -1.841 -1.193 -1.114
SMILES: CC(=O)C[C@@H]1CC[C@H](N(C)C)C1=O

22
C5H10N2O5
H 0.492 -1.823 2.094
H 1.233 -1.445 -1.443
C 1.553 -0.414 0.278
N 1.857 -1.324 -0.666
C -0.519 -1.532 1.811
C 0.104 0.134 0.245
N 0.509 2.153 -1.119
H 2.817 -1.605 -0.743
O 2.300 -0.052 1.163
H -2.266 -0.644 -1.875
H 0.901 1.998 0.930
H -0.876 -2.170 1.002
H -0.835 2.073 0.477
O -0.560 -0.159 1.433
O -0.309 2.833 -1.721
O -0.531 -0.408 -0.881
H -2.054 0.981 -1.202
H -1.177 -1.625 2.668
C 0.137 1.662 0.235
H -2.469 -0.380 -0.127
C -1.914 -0.084 -1.015
O 1.607 1.830 -1.542
SMILES: COC(C[N+](=O)[O-])(OC)C(N)=O

35
C11H21NOS
H 0.173 2.806 1.166
C 0.304 -0.374 -3.213
H 2.483 0.076 2.844
H 1.328 -0.724 -3.360
C -0.007 0.049 0.652
O 0.947 0.529 1.633
C -1.548 -0.590 2.285
H -0.922 -2.644 -2.509
C 1.964 -0.372 2.001
C -0.292 -2.250 -1.711
C -1.085 1.135 0.640
H -0.203 -1.882 1.346
C 1.392 1.179 -1.043
H -1.334 3.260 0.353
N -0.765 -1.070 1.134
H -1.010 -0.706 3.228
H 2.685 -0.538 1.196
H -1.201 -0.315 -1.707
C -0.197 -0.729 -1.815
H 1.511 -0.877 -0.549
C -0.533 2.521 0.389
H 1.564 -1.339 2.319
H 0.271 0.696 -3.405
C -1.783 0.906 1.986
H 2.119 1.424 -0.271
S 0.270 2.587 -1.234
H 0.699 -2.697 -1.823
H -2.841 1.153 1.935
H -1.774 0.888 -0.167
C 0.702 -0.150 -0.698
H 1.923 1.105 -1.988
H -1.326 1.524 2.756
H -0.319 -0.866 -3.960
H -2.478 -1.152 2.352
H -0.715 -2.564 -0.762
SMILES: CO[C@@]12NCC[C@H]1CSC[C@@H]2C(C)C